**Bonds broken and formed, calculated (gas phase, 298.15 K, bond dissociation enthalpies in kJ/mol, from a machine-learned potential, ±2 kJ/mol)**

COCC=CC(=O)Cc1ccccc1 + hydrogen fluoride (F) -> COCC=CF + O=CCc1ccccc1; broken C-C in COCC=CC(=O)Cc1ccccc1 408, F-H in hydrogen fluoride (F) 570; formed C-F in COCC=CF 518, C-H in O=CCc1ccccc1 374; ΔH 978 - 892 = 86 kJ/mol

CS(=O)(=O)CC(=O)C=CCC1CC1 + hydrogen ([H][H]) -> dimethyl sulfone (CS(C)(=O)=O) + O=CC=CCC1CC1; broken C-C in CS(=O)(=O)CC(=O)C=CCC1CC1 357, H-H in hydrogen ([H][H]) 435; formed C-H in dimethyl sulfone (CS(C)(=O)=O) 438, C-H in O=CC=CCC1CC1 378; ΔH 792 - 816 = -24 kJ/mol

CS(=O)(=O)CC(=O)C=CCCN + methane (C) -> CC(=O)CS(C)(=O)=O + C=CCCN; broken C-C in CS(=O)(=O)CC(=O)C=CCCN 425, C-H in methane (C) 438; formed C-C in CC(=O)CS(C)(=O)=O 369, C-H in C=CCCN 465; ΔH 863 - 834 = 29 kJ/mol